Calculated positions (Å) and forces (kcal/mol/Å, ±0.2), one bond to hydrogen stretched or pressed. Atoms in the order of the SMILES, hydrogens last

molecule	bond	relaxed length (Å)	length (Å)	force on H, away from its neighbour (kcal/mol/Å)	energy above the relaxed shape (kcal/mol)
C=CO[C@H](/C=C\B(O)O)c1ccco1	C13–H25	1.074	0.944	161.5	9.2
NC(=O)CC(=O)CC1CCC1	C7–H16	1.090	1.198	-60.8	3.7
Clc1ccc(/C=C/Oc2ccccc2)cc1	C3–H17	1.080	1.188	-65.3	3.9
C=C/C=C\OCC(=C)c1ccccc1	C8–H22	1.079	1.296	-97.1	12.8
N=C(CN)OCc1cccs1	C8–H19	1.080	1.188	-64.9	3.9
N#Cc1ccc(C2=CCC[C@H]2[SiH3])cc1	C9–H18	1.089	1.307	-89.3	11.9

C=CO[C@H](/C=C\B(O)O)c1ccco1

atom	x (Å)	y (Å)	z (Å)	Fx (kcal/mol/Å)	Fy (kcal/mol/Å)	Fz (kcal/mol/Å)
C1	-0.519	-1.457	2.674	0.2	0.1	-0.3
C2	-0.873	-0.176	2.785	0.3	-0.5	0.0
O3	-0.731	0.822	1.881	0.3	0.4	-0.7
C4	-0.105	0.494	0.639	-0.4	-0.4	0.7
C5	0.290	1.813	0.038	0.1	0.5	-0.1
C6	1.404	2.057	-0.666	-0.7	0.4	0.2
B7	2.547	1.070	-1.035	0.2	-0.3	0.0
O8	2.481	-0.252	-0.673	-0.1	0.4	0.0
O9	3.595	1.602	-1.734	0.3	-0.5	-0.2
C10	-1.027	-0.252	-0.266	-0.5	0.4	-0.2
C11	-0.895	-1.406	-0.966	1.4	-0.7	0.3
C12	-2.100	-1.557	-1.722	0.1	1.3	0.9
C13	-2.865	-0.481	-1.421	144.2	-48.1	44.5
O14	-2.226	0.331	-0.538	2.1	-0.6	0.6
H15	-0.696	-2.105	3.516	-0.1	-0.1	0.1
H16	-0.078	-1.882	1.787	-0.2	0.0	0.2
H17	-1.335	0.207	3.683	-0.3	0.2	0.4
H18	0.772	-0.127	0.813	0.1	0.0	0.0
H19	-0.440	2.599	0.205	0.5	-0.3	-0.1
H20	1.520	3.070	-1.039	-0.1	-0.2	0.0
H21	3.240	-0.774	-0.933	0.3	-0.2	0.0
H22	4.288	0.984	-1.972	-0.3	0.4	0.2
H23	-0.040	-2.060	-0.943	-0.4	0.3	-0.1
H24	-2.363	-2.357	-2.390	0.2	-0.2	-0.1
H25	-3.726	-0.201	-1.689	-147.3	47.7	-46.1

NC(=O)CC(=O)CC1CCC1

atom	x (Å)	y (Å)	z (Å)	Fx (kcal/mol/Å)	Fy (kcal/mol/Å)	Fz (kcal/mol/Å)
N1	-0.253	-2.950	1.172	-0.2	-0.2	-0.4
C2	0.685	-1.984	1.331	0.1	0.3	0.3
O3	0.882	-1.398	2.377	0.2	-0.2	-0.3
C4	1.511	-1.704	0.080	0.1	0.5	0.0
C5	0.622	-1.239	-1.061	-1.3	0.0	-2.0
O6	-0.149	-2.014	-1.589	-0.1	-1.0	0.0
C7	0.675	0.219	-1.417	-31.1	9.2	-43.5
C8	0.155	1.047	-0.248	-1.8	0.4	-3.0
C9	-0.143	2.545	-0.478	-0.3	0.2	-0.1
C10	-1.370	2.387	0.447	0.0	0.4	-0.1
C11	-1.321	0.868	0.176	0.2	-0.1	0.2
H12	-0.906	-3.082	1.923	-0.1	0.0	0.1
H13	-0.521	-3.216	0.238	0.1	0.1	0.2
H14	2.263	-0.968	0.342	0.1	0.0	0.2
H15	1.992	-2.631	-0.235	-0.1	0.2	-0.1
H16	-0.002	0.396	-2.389	34.6	-9.2	49.1
H17	1.707	0.502	-1.642	-1.1	0.3	-1.7
H18	0.799	0.929	0.625	0.5	-0.5	0.2
H19	0.623	3.266	-0.204	0.1	0.0	0.0
H20	-0.449	2.720	-1.511	0.1	-0.2	0.5
H21	-2.279	2.922	0.181	0.3	-0.1	0.0
H22	-1.113	2.610	1.481	-0.1	0.0	0.0
H23	-1.934	0.598	-0.684	0.0	0.0	0.0
H24	-1.534	0.189	0.998	0.1	0.0	0.3

Clc1ccc(/C=C/Oc2ccccc2)cc1

atom	x (Å)	y (Å)	z (Å)	Fx (kcal/mol/Å)	Fy (kcal/mol/Å)	Fz (kcal/mol/Å)
Cl1	0.785	6.479	0.440	-0.3	0.1	-0.2
C2	0.586	4.782	0.718	1.8	2.4	1.3
C3	1.357	4.150	1.682	40.3	31.2	32.2
C4	1.190	2.788	1.895	1.9	0.9	1.7
C5	0.265	2.043	1.157	-0.6	0.4	-0.6
C6	0.154	0.603	1.397	-0.1	-0.2	-0.2
C7	-0.353	-0.263	0.518	0.0	0.4	-0.2
O8	-0.512	-1.579	0.845	0.1	-0.4	-0.1
C9	-0.435	-2.488	-0.183	-0.4	0.2	0.6
C10	-1.129	-3.681	-0.007	-0.2	-0.2	-0.1
C11	-1.073	-4.653	-0.995	0.5	0.8	0.1
C12	-0.333	-4.439	-2.155	-0.3	0.3	0.5
C13	0.361	-3.246	-2.314	-0.1	-0.1	0.4
C14	0.321	-2.265	-1.327	0.4	0.2	-0.8
C15	-0.515	2.716	0.209	-0.4	-0.6	0.1
C16	-0.355	4.074	-0.019	0.4	-0.5	0.1
H17	2.148	4.774	2.312	-43.5	-34.1	-34.7
H18	1.794	2.291	2.642	-0.1	-0.1	-0.1
H19	0.528	0.217	2.337	0.1	0.1	0.1
H20	-0.701	0.014	-0.470	0.0	0.1	0.2
H21	-1.702	-3.824	0.897	0.0	0.1	0.0
H22	-1.614	-5.578	-0.860	-0.2	-0.4	0.0
H23	-0.295	-5.196	-2.924	0.1	-0.3	-0.3
H24	0.948	-3.076	-3.205	0.2	0.0	-0.2
H25	0.887	-1.351	-1.439	-0.1	-0.2	0.1
H26	-1.275	2.180	-0.344	0.4	0.2	0.2
H27	-0.961	4.588	-0.750	-0.1	0.1	0.0

C=C/C=C\OCC(=C)c1ccccc1

atom	x (Å)	y (Å)	z (Å)	Fx (kcal/mol/Å)	Fy (kcal/mol/Å)	Fz (kcal/mol/Å)
C1	0.557	3.931	-0.586	-0.3	-0.1	-0.1
C2	0.258	2.859	0.159	-0.2	0.1	-0.1
C3	-1.098	2.410	0.409	0.7	0.7	-0.5
C4	-1.411	1.362	1.178	-0.6	-0.8	0.6
O5	-0.463	0.663	1.861	-0.3	-0.3	-0.2
C6	-0.827	-0.688	2.121	-0.9	0.4	0.8
C7	-0.967	-1.501	0.862	0.6	-3.8	-6.5
C8	-2.053	-2.264	0.687	-7.4	-52.0	-68.6
C9	0.131	-1.428	-0.127	0.2	0.2	0.3
C10	1.442	-1.153	0.273	-0.2	-0.1	-1.2
C11	2.473	-1.103	-0.658	-0.1	0.1	0.8
C12	2.210	-1.311	-2.006	-0.1	-0.3	-0.7
C13	0.906	-1.566	-2.419	0.1	0.4	0.2
C14	-0.123	-1.617	-1.489	0.2	0.0	-0.4
H15	-0.220	4.531	-1.042	0.1	-0.1	0.2
H16	1.581	4.228	-0.757	0.0	-0.1	0.0
H17	1.052	2.273	0.604	0.1	0.0	0.0
H18	-1.916	2.950	-0.051	0.0	0.1	0.1
H19	-2.434	1.031	1.322	0.2	0.1	-0.1
H20	-1.762	-0.722	2.687	0.0	-0.1	0.2
H21	-0.032	-1.078	2.755	-0.2	-0.1	-0.2
H22	-2.182	-3.046	-0.338	9.5	58.3	77.1
H23	-2.850	-2.263	1.417	-2.1	-2.9	-2.6
H24	1.664	-0.976	1.315	0.1	0.1	0.5
H25	3.480	-0.895	-0.328	0.2	0.0	0.0
H26	3.011	-1.262	-2.731	-0.3	-0.1	0.2
H27	0.688	-1.710	-3.468	0.0	0.0	-0.1
H28	-1.139	-1.781	-1.822	0.6	0.3	0.2

N=C(CN)OCc1cccs1

atom	x (Å)	y (Å)	z (Å)	Fx (kcal/mol/Å)	Fy (kcal/mol/Å)	Fz (kcal/mol/Å)
N1	1.335	1.685	-1.464	0.2	0.1	0.0
C2	0.206	1.120	-1.392	-0.1	0.2	-0.2
C3	-0.992	1.343	-2.284	0.1	0.2	-0.2
N4	-0.642	2.183	-3.419	-0.3	0.4	0.4
O5	-0.086	0.205	-0.448	-0.1	-0.4	0.3
C6	0.973	-0.056	0.485	0.3	0.2	-0.5
C7	0.490	-1.055	1.472	0.4	2.4	1.1
C8	0.204	-0.845	2.793	5.9	54.1	25.6
C9	-0.230	-2.021	3.462	-0.5	1.8	2.5
C10	-0.268	-3.103	2.630	-0.1	-1.2	-0.1
S11	0.225	-2.699	1.043	0.0	0.4	-0.3
H12	1.302	2.344	-2.239	0.0	0.1	0.0
H13	-1.753	1.845	-1.689	0.0	0.1	0.1
H14	-1.398	0.364	-2.550	-0.1	-0.4	0.0
H15	-0.242	1.633	-4.166	0.2	-0.4	-0.3
H16	-1.460	2.641	-3.789	0.1	-0.1	-0.1
H17	1.247	0.869	0.989	-0.1	-0.2	0.2
H18	1.847	-0.403	-0.067	-0.2	-0.1	-0.1
H19	0.316	0.219	3.310	-6.1	-58.1	-28.3
H20	-0.503	-2.062	4.504	0.1	-0.1	0.0
H21	-0.562	-4.112	2.865	0.2	0.8	-0.1

N#Cc1ccc(C2=CCC[C@H]2[SiH3])cc1

atom	x (Å)	y (Å)	z (Å)	Fx (kcal/mol/Å)	Fy (kcal/mol/Å)	Fz (kcal/mol/Å)
N1	-0.631	6.108	0.041	0.1	-1.3	0.0
C2	-0.510	4.959	-0.040	-0.1	1.7	0.0
C3	-0.358	3.538	-0.145	-0.1	-1.1	0.0
C4	0.573	2.996	-1.038	-0.5	0.5	0.2
C5	0.719	1.625	-1.134	-0.1	0.0	-0.1
C6	-0.054	0.755	-0.352	0.5	0.3	0.1
C7	0.088	-0.704	-0.464	-0.7	-0.6	0.3
C8	0.827	-1.369	-1.368	0.4	-2.3	-3.9
C9	0.769	-2.855	-1.164	-8.2	-37.3	-65.1
C10	-0.457	-3.021	-0.253	-0.8	-2.8	-3.1
C11	-0.576	-1.672	0.495	0.6	0.5	-0.2
Si12	0.332	-1.738	2.146	-0.1	0.4	0.3
C13	-0.975	1.316	0.539	-0.6	-1.2	0.3
C14	-1.132	2.690	0.644	0.5	0.9	-0.1
H15	1.174	3.656	-1.645	0.3	0.0	-0.1
H16	1.449	1.226	-1.822	0.2	-0.2	-0.1
H17	1.431	-0.908	-2.136	0.0	-0.2	0.3
H18	0.657	-3.522	-2.282	8.5	45.5	76.4
H19	1.683	-3.203	-0.674	-0.4	-2.9	-4.8
H20	-1.346	-3.163	-0.867	0.1	0.2	0.4
H21	-0.375	-3.881	0.411	0.3	-0.1	-0.3
H22	-1.622	-1.418	0.679	-0.3	-0.1	-0.1
H23	1.692	-2.264	1.911	0.2	0.0	-0.1
H24	0.431	-0.402	2.767	0.0	-0.2	-0.1
H25	-0.381	-2.648	3.066	0.0	0.0	0.0
H26	-1.582	0.674	1.161	0.3	0.4	-0.2
H27	-1.848	3.108	1.336	0.0	-0.1	0.0